# Enthalpies of homolysis, computed (gas phase, 298.15 K, from a machine-learned potential, ±2 kJ/mol)

## CS(=O)CC=N

bond: radicals formed | enthalpy of homolysis (kJ/mol)
C-S: methyl radical, [CH3] + N=CC[S]=O | 231
C-S: C[S]=O + [CH2]C=N | 182
C-C: [CH2]S(C)=O + [CH]=N | 372
C-H: [CH2]S(=O)CC=N + hydrogen atom, [H] | 425
C-H: CS(=O)[CH]C=N + hydrogen atom, [H] | 380
C-H: CS(=O)C[C]=N + hydrogen atom, [H] | 399
N-H: CS(=O)CC=[N] + hydrogen atom, [H] | 377

## C[Si](C)(C)C(=CC(N)=O)C1CC1

C-Si: methyl radical, [CH3] + C[Si](C)C(=CC(N)=O)C1CC1 | 375
C-Si: C[Si](C)C + NC(=O)C=[C]C1CC1 | 405
C-C: [CH]=C(C1CC1)[Si](C)(C)C + N[C]=O | 400
C-N: C[Si](C)(C)C(=C[C]=O)C1CC1 + amino radical, [NH2] | 408
C-C: C[Si](C)(C)[C]=CC(N)=O + [CH]1CC1 | 422
C-H: [CH2][Si](C)(C)C(=CC(N)=O)C1CC1 + hydrogen atom, [H] | 421
C-H: C[Si](C)(C)C(=[C]C(N)=O)C1CC1 + hydrogen atom, [H] | 439
N-H: C[Si](C)(C)C(=CC([NH])=O)C1CC1 + hydrogen atom, [H] | 468
C-H: C[Si](C)(C)C(=CC(N)=O)[C]1CC1 + hydrogen atom, [H] | 384
C-H: C[Si](C)(C)C(=CC(N)=O)C1[CH]C1 + hydrogen atom, [H] | 452

## OC(CCl)C(O)Cc1ccco1

C-O: hydroxyl radical, [OH] + OC([CH]CCl)Cc1ccco1 | 403
C-C: O[CH]C(O)Cc1ccco1 + [CH2]Cl | 361
C-Cl: [CH2]C(O)C(O)Cc1ccco1 + chlorine atom, [Cl] | 357
C-C: O[CH]CCl + O[CH]Cc1ccco1 | 353
C-O: OC([CH]Cc1ccco1)CCl + hydroxyl radical, [OH] | 413
C-C: O[CH]C(O)CCl + [CH2]c1ccco1 | 302
C-C: [CH2]C(O)C(O)CCl + [c]1ccco1 | 478
O-H: [O]C(CCl)C(O)Cc1ccco1 + hydrogen atom, [H] | 451
C-H: O[C](CCl)C(O)Cc1ccco1 + hydrogen atom, [H] | 391
C-H: OC([CH]Cl)C(O)Cc1ccco1 + hydrogen atom, [H] | 415
C-H: O[C](Cc1ccco1)C(O)CCl + hydrogen atom, [H] | 395
O-H: [O]C(Cc1ccco1)C(O)CCl + hydrogen atom, [H] | 451
C-H: OC([CH]c1ccco1)C(O)CCl + hydrogen atom, [H] | 362
C-H: OC(CCl)C(O)Cc1[c]cco1 + hydrogen atom, [H] | 504
C-H: OC(CCl)C(O)Cc1c[c]co1 + hydrogen atom, [H] | 502
C-H: OC(CCl)C(O)Cc1cc[c]o1 + hydrogen atom, [H] | 502